## Computed enthalpies of isomers of C6H9NO (gas phase, 298.15 K, ±0.8 kJ/mol)

isomer                relative enthalpy (kJ/mol)
C#C[C@@H]1C[N@]1CCO   0.0
C#C[C@@H]1C[N@@]1CCO  0.3